**Bond lengths and angles of CC(C)(C)/C=N/N (calculated, isolated molecules, atoms numbered as in the SMILES, hydrogens last)**

bond: length (Å)
C1-C2: 1.531
C2-C3: 1.531
C2-C4: 1.522
C2-C5: 1.503
C5=N6: 1.272
N6-N7: 1.389
C1-H8: 1.090
C1-H9: 1.091
C1-H10: 1.091
C3-H11: 1.091
C3-H12: 1.091
C3-H13: 1.090
C4-H14: 1.089
C4-H15: 1.088
C4-H16: 1.091
C5-H17: 1.097
N7-H18: 1.015
N7-H19: 1.007

angle: value (degrees)
C1-C2-C3: 109.1
C1-C2-C4: 110.0
C1-C2-C5: 108.2
C3-C2-C4: 110.0
C3-C2-C5: 108.0
C4-C2-C5: 111.4
C2-C5-N6: 122.7
C5-N6-N7: 116.7